## Computed reaction enthalpies from bond strengths (gas phase, 298.15 K, bond dissociation enthalpies in kcal/mol, ±0.5 kcal/mol)

C#CCCOC(=N)Cc1ccco1 + chlorine (ClCl) → N=C(Cc1ccco1)OCCl + chloromethylacetylene (C#CCCl); broken C-C in C#CCCOC(=N)Cc1ccco1 78.2, Cl-Cl in chlorine (ClCl) 57.8; formed C-Cl in N=C(Cc1ccco1)OCCl 82.9, C-Cl in chloromethylacetylene (C#CCCl) 69.6; ΔH 136.0 - 152.5 = -16.5 kcal/mol

C#CCCOC(C)=N + chloromethane (CCl) → C#CCCOC(=N)CC + hydrogen chloride (Cl); broken C-H in C#CCCOC(C)=N 96.6, C-Cl in chloromethane (CCl) 83.6; formed C-C in C#CCCOC(=N)CC 84.0, H-Cl in hydrogen chloride (Cl) 103.0; ΔH 180.2 - 187.0 = -6.8 kcal/mol

C=C(C)COC(=N)CC#CC + hydrogen fluoride (F) → CC#CCF + C=C(C)COC=N; broken C-C in C=C(C)COC(=N)CC#CC 83.1, F-H in hydrogen fluoride (F) 136.3; formed C-F in CC#CCF 98.0, C-H in C=C(C)COC=N 101.0; ΔH 219.4 - 199.0 = 20.4 kcal/mol